## Conformers (computed, isolated molecules, atoms numbered as in the SMILES, hydrogens last, ±0.1 kcal/mol)

### CC(=O)C/C=C/C(=O)OCc1cccs1

| conformer | shape | ΔE (kcal/mol) |
| --- | --- | --- |
| 1 | C1-C2-C4-C5 176°; C2-C4-C5-C6 125°; C5-C6-C7-O8 -5°; C6-C7-O9-C10 179°; C7-O9-C10-C11 -84° | 0.00 |
| 2 | C1-C2-C4-C5 55°; C2-C4-C5-C6 -115°; C5-C6-C7-O8 1°; C6-C7-O9-C10 -178°; C7-O9-C10-C11 84° | 0.10 |
| 3 | C1-C2-C4-C5 -84°; C2-C4-C5-C6 112°; C5-C6-C7-O8 175°; C6-C7-O9-C10 177°; C7-O9-C10-C11 -83° | 0.26 |
| 4 | C1-C2-C4-C5 177°; C2-C4-C5-C6 -127°; C5-C6-C7-O8 4°; C6-C7-O9-C10 -179°; C7-O9-C10-C11 -179° | 0.69 |
| 5 | C1-C2-C4-C5 -84°; C2-C4-C5-C6 115°; C5-C6-C7-O8 1°; C6-C7-O9-C10 179°; C7-O9-C10-C11 -179° | 0.73 |

### O=C(NCC(F)(F)F)OCC(F)(F)F

| conformer | shape | ΔE (kcal/mol) |
| --- | --- | --- |
| 1 | O1-C2-N3-C4 -6°; C2-N3-C4-C5 -102°; N3-C4-C5-F6 61°; O1-C2-O9-C10 -5°; C2-O9-C10-C11 -104° | 0.00 |
| 2 | O1-C2-N3-C4 -9°; C2-N3-C4-C5 -100°; N3-C4-C5-F6 60°; O1-C2-O9-C10 6°; C2-O9-C10-C11 103° | 0.21 |
| 3 | O1-C2-N3-C4 -5°; C2-N3-C4-C5 -104°; N3-C4-C5-F6 -58°; O1-C2-O9-C10 5°; C2-O9-C10-C11 106° | 0.21 |
| 4 | O1-C2-N3-C4 8°; C2-N3-C4-C5 100°; N3-C4-C5-F6 60°; O1-C2-O9-C10 0°; C2-O9-C10-C11 -176° | 0.21 |

### C=CC[C@H](C=C)S/C=C/[S@@](C)=O

| conformer | shape | ΔE (kcal/mol) |
| --- | --- | --- |
| 1 | C1-C2-C3-C4 -120°; C2-C3-C4-C5 -66°; C3-C4-C5-C6 128°; C3-C4-S7-C8 -176°; C4-S7-C8-C9 166° | 0.00 |
| 2 | C1-C2-C3-C4 115°; C2-C3-C4-C5 -174°; C3-C4-C5-C6 127°; C3-C4-S7-C8 -175°; C4-S7-C8-C9 163° | 0.44 |
| 3 | C1-C2-C3-C4 -117°; C2-C3-C4-C5 -67°; C3-C4-C5-C6 -17°; C3-C4-S7-C8 66°; C4-S7-C8-C9 -163° | 0.95 |
| 4 | C1-C2-C3-C4 132°; C2-C3-C4-C5 -66°; C3-C4-C5-C6 -14°; C3-C4-S7-C8 67°; C4-S7-C8-C9 -166° | 1.30 |
| 5 | C1-C2-C3-C4 -126°; C2-C3-C4-C5 177°; C3-C4-C5-C6 116°; C3-C4-S7-C8 54°; C4-S7-C8-C9 -173° | 1.72 |

### CC(C)C(=N)Cc1cccs1

| conformer | shape | ΔE (kcal/mol) |
| --- | --- | --- |
| 1 | C1-C2-C4-N5 132°; C2-C4-C6-C7 -168°; C4-C6-C7-C8 -95° | 0.00 |
| 2 | C1-C2-C4-N5 57°; C2-C4-C6-C7 -61°; C4-C6-C7-C8 108° | 0.38 |
| 3 | C1-C2-C4-N5 55°; C2-C4-C6-C7 -63°; C4-C6-C7-C8 -71° | 0.56 |
| 4 | C1-C2-C4-N5 -96°; C2-C4-C6-C7 -71°; C4-C6-C7-C8 -58° | 1.02 |
| 5 | C1-C2-C4-N5 106°; C2-C4-C6-C7 -90°; C4-C6-C7-C8 -32° | 1.28 |

### C=C[C@H](N/C=C/c1ccc(C(F)(F)F)cc1)SC

| conformer | shape | ΔE (kcal/mol) |
| --- | --- | --- |
| 1 | C1-C2-C3-N4 11°; C2-C3-N4-C5 79°; C3-N4-C5-C6 -16°; C5-C6-C7-C8 -166°; C9-C10-C11-F12 104° | 0.00 |
| 2 | C1-C2-C3-N4 3°; C2-C3-N4-C5 79°; C3-N4-C5-C6 1°; C5-C6-C7-C8 -18°; C9-C10-C11-F12 -36° | 0.00 |
| 3 | C1-C2-C3-N4 20°; C2-C3-N4-C5 162°; C3-N4-C5-C6 12°; C5-C6-C7-C8 161°; C9-C10-C11-F12 -173° | 0.86 |
| 4 | C1-C2-C3-N4 -125°; C2-C3-N4-C5 73°; C3-N4-C5-C6 8°; C5-C6-C7-C8 -21°; C9-C10-C11-F12 139° | 0.91 |
| 5 | C1-C2-C3-N4 -143°; C2-C3-N4-C5 74°; C3-N4-C5-C6 -13°; C5-C6-C7-C8 -6°; C9-C10-C11-F12 132° | 1.82 |

### C=C[C@H](N/C=C\c1ccc(C(F)(F)F)cc1)SC

| conformer | shape | ΔE (kcal/mol) |
| --- | --- | --- |
| 1 | C1-C2-C3-N4 0°; C2-C3-N4-C5 177°; C3-N4-C5-C6 150°; C5-C6-C7-C8 37°; C9-C10-C11-F12 -26° | 0.00 |
| 2 | C1-C2-C3-N4 4°; C2-C3-N4-C5 74°; C3-N4-C5-C6 -156°; C5-C6-C7-C8 -33°; C9-C10-C11-F12 -164° | 0.56 |
| 3 | C1-C2-C3-N4 17°; C2-C3-N4-C5 172°; C3-N4-C5-C6 -155°; C5-C6-C7-C8 -33°; C9-C10-C11-F12 -53° | 0.63 |
| 4 | C1-C2-C3-N4 -6°; C2-C3-N4-C5 144°; C3-N4-C5-C6 160°; C5-C6-C7-C8 32°; C9-C10-C11-F12 -88° | 0.76 |
| 5 | C1-C2-C3-N4 -9°; C2-C3-N4-C5 -73°; C3-N4-C5-C6 -156°; C5-C6-C7-C8 -33°; C9-C10-C11-F12 -103° | 0.84 |